**Bonds broken and formed (calculated, gas phase, 298.15 K, bond dissociation enthalpies in kcal/mol, machine-learned potential, ±0.5 kcal/mol)**

CC(=O)CCC(O)C1CC1 + Br → BrC1CC1 + CC(=O)CCCO: ΔH 10.6 kcal/mol
  broken: C-C in CC(=O)CCC(O)C1CC1 93.7, Br-H in Br 87.2
  formed: C-Br in BrC1CC1 77.5, C-H in CC(=O)CCCO 92.8